Calculated positions (Å) and forces (eV/Å, ±0.009), one bond to hydrogen stretched or pressed. Atoms in the order of the SMILES, hydrogens last

| molecule | bond | relaxed length (Å) | length (Å) | force on H, away from its neighbour (eV/Å) | energy above the relaxed shape (eV) |
| --- | --- | --- | --- | --- | --- |
| C[S@](=O)/C=C\C=N/c1ccc(N)cc1 | C1–H15 | 1.089 | 1.198 | -2.680 | 0.163 |

## C[S@](=O)/C=C\C=N/c1ccc(N)cc1

C1: at (-2.777, 3.666, 0.392); force (-1.888, -0.985, -1.233)
S2: at (-1.436, 3.869, -0.792); force (-0.123, -0.030, -0.012)
O3: at (-2.001, 4.593, -1.952); force (0.030, 0.001, 0.009)
C4: at (-1.377, 2.157, -1.266); force (0.018, -0.017, -0.007)
C5: at (-0.396, 1.308, -0.929); force (-0.022, 0.014, -0.003)
C6: at (0.779, 1.681, -0.139); force (0.013, -0.023, 0.008)
N7: at (1.641, 0.888, 0.380); force (-0.007, 0.019, -0.003)
C8: at (1.434, -0.506, 0.359); force (-0.003, 0.025, 0.005)
C9: at (0.260, -1.105, 0.816); force (-0.024, -0.013, 0.007)
C10: at (0.132, -2.488, 0.837); force (-0.006, 0.020, 0.016)
C11: at (1.171, -3.305, 0.393); force (0.020, 0.000, -0.022)
N12: at (1.019, -4.693, 0.345); force (0.019, -0.004, 0.011)
C13: at (2.352, -2.703, -0.051); force (-0.002, 0.012, 0.005)
C14: at (2.489, -1.325, -0.045); force (0.006, -0.042, -0.006)
H15: at (-3.711, 3.171, -0.171); force (2.075, 1.119, 1.274)
H16: at (-2.438, 3.046, 1.218); force (-0.042, -0.071, 0.002)
H17: at (-3.035, 4.664, 0.742); force (-0.069, -0.039, -0.044)
H18: at (-2.201, 1.874, -1.913); force (0.007, 0.010, 0.009)
H19: at (-0.452, 0.285, -1.280); force (0.007, 0.004, -0.001)
H20: at (0.974, 2.744, -0.029); force (0.000, 0.007, 0.002)
H21: at (-0.547, -0.486, 1.185); force (0.015, -0.009, -0.009)
H22: at (-0.783, -2.937, 1.205); force (0.002, 0.001, -0.003)
H23: at (0.346, -5.056, 0.999); force (0.005, -0.006, -0.004)
H24: at (1.886, -5.203, 0.397); force (-0.025, 0.006, -0.002)
H25: at (3.171, -3.323, -0.392); force (-0.004, 0.002, 0.002)
H26: at (3.414, -0.864, -0.361); force (-0.002, 0.000, -0.001)